**Geometry and vibrations (calculated, isolated molecules, Å, at the energy minimum)**

OCSCCCl, C3H7ClOS

Vibrational wavenumbers, cm⁻¹: 67, 84, 118, 212, 259, 304, 322, 444, 707, 744, 758, 782, 906, 1006, 1059, 1070, 1149, 1200, 1242, 1309, 1331, 1339, 1401, 1471, 1488, 1504, 3046, 3066, 3106, 3123, 3125, 3180, 3827
Zero-point energy: 2.774 eV
Entropy at 298.15 K (vibrations below 60 cm^-1 counted as 60): 373.4 J/(mol K)
Rotational constants (GHz): 4.341, 1.029, 0.882

13
OCSCCCl C3H7ClOS
O 0.2659 1.1764 1.6687
C 1.3001 1.0345 0.7232
S 1.4272 -0.5939 -0.0380
C -0.0335 -0.5809 -1.1035
C -1.3129 -0.8321 -0.3346
Cl -2.6978 -0.8930 -1.4672
H 0.4027 0.5184 2.3546
H 2.2823 1.2190 1.1618
H 1.1117 1.7765 -0.0489
H 0.1241 -1.3688 -1.8381
H -0.0794 0.3694 -1.6341
H -1.5123 -0.0382 0.3760
H -1.2781 -1.7873 0.1802

OCSCO, C2H6O2S

Vibrational wavenumbers, cm⁻¹: 124, 152, 267, 309, 391, 452, 581, 701, 741, 887, 972, 1034, 1080, 1188, 1228, 1318, 1343, 1400, 1442, 1485, 1496, 3025, 3057, 3126, 3134, 3769, 3811
Zero-point energy: 2.387 eV
Entropy at 298.15 K (vibrations below 60 cm^-1 counted as 60): 326.8 J/(mol K)
Rotational constants (GHz): 5.032, 3.571, 2.336

11
OCSCO C2H6O2S
O 0.0059 -0.0465 1.8903
C 0.1449 -1.0953 0.9742
S -0.9044 -0.9546 -0.4986
C -0.0129 0.4021 -1.2762
O -0.0569 1.6059 -0.5285
H 0.1797 0.7707 1.4102
H -0.1519 -2.0124 1.4752
H 1.1758 -1.1960 0.6251
H 1.0400 0.1459 -1.3666
H -0.4387 0.5276 -2.2718
H -0.9815 1.8525 -0.4333

OCSCS, C2H6OS2

Vibrational wavenumbers, cm⁻¹: 69, 140, 164, 203, 305, 332, 444, 669, 719, 769, 824, 937, 953, 1065, 1152, 1200, 1236, 1334, 1402, 1457, 1491, 2693, 3050, 3083, 3134, 3151, 3823
Zero-point energy: 2.219 eV
Entropy at 298.15 K (vibrations below 60 cm^-1 counted as 60): 352.0 J/(mol K)
Rotational constants (GHz): 5.088, 1.813, 1.564

11
OCSCS C2H6OS2
O -0.3821 -0.5952 1.8371
C 0.8137 -0.4596 1.1102
S 0.7114 -1.0849 -0.5795
C -0.4917 0.0850 -1.2243
S 0.2859 1.7055 -1.4979
H -0.6139 -1.5273 1.8525
H 1.0411 0.6027 1.0831
H 1.6445 -1.0001 1.5663
H -0.8538 -0.3288 -2.1608
H -1.3128 0.1768 -0.5185
H -0.8423 2.4260 -1.4682